Reaction enthalpies from bond strengths (calculated, isolated molecules, 298.15 K, bond dissociation enthalpies in kJ/mol, from a machine-learned potential, ±1.9 kJ/mol)

2-vinylfuran (C=Cc1ccco1) + hydrogen chloride (Cl) → 2-chlorofuran (Clc1ccco1) + ethylene (C=C); broken C-C in 2-vinylfuran (C=Cc1ccco1) 528, Cl-H in hydrogen chloride (Cl) 431; formed C-Cl in 2-chlorofuran (Clc1ccco1) 423, C-H in ethylene (C=C) 462; ΔH 959 - 885 = 74 kJ/mol